Bond dissociation enthalpy by substituent, computed (gas phase, 298.15 K, from a machine-learned potential, ±0.019 eV)

substituent  molecule         product                  bond dissociation enthalpy (eV)
allyl        C=CCCC(=N)CCl    C=CCCC(=[N])CCl + [H]    3.944
ethyl        CCCC(=N)CCl      CCCC(=[N])CCl + [H]      3.956
cyclopropyl  N=C(CCl)CC1CC1   [N]=C(CCl)CC1CC1 + [H]   3.957
aminomethyl  N=C(CCl)CCN      [N]=C(CCl)CCN + [H]      3.965
H            CC(=N)CCl        CC(=[N])CCl + [H]        3.993
propynyl     CC#CCC(=N)CCl    CC#CCC(=[N])CCl + [H]    3.995
carbamoyl    N=C(CCl)CC(N)=O  [N]=C(CCl)CC(N)=O + [H]  4.068